**Calculated bond dissociation enthalpies (isolated molecules, 298.15 K, ±0.5 kcal/mol)**

CC(=O)NC1CCCCC1C(C)(C)C

{"bond": "C-C", "radicals_formed": "[CH3] (methyl radical) + CC(C)(C)C1CCCCC1N[C]=O", "bond_dissociation_enthalpy_kcal_per_mol": 88.0}
{"bond": "C-N", "radicals_formed": "C[C]=O (acetyl radical) + CC(C)(C)C1CCCCC1[NH]", "bond_dissociation_enthalpy_kcal_per_mol": 96.2}
{"bond": "C-N", "radicals_formed": "CC([NH])=O + CC(C)(C)C1[CH]CCCC1", "bond_dissociation_enthalpy_kcal_per_mol": 94.1}
{"bond": "C-C", "radicals_formed": "CC(=O)NC1[CH]CCCC1 + C[C](C)C (tert-butyl radical)", "bond_dissociation_enthalpy_kcal_per_mol": 81.7}
{"bond": "C-C", "radicals_formed": "C[C](C)C1CCCCC1NC(C)=O + [CH3] (methyl radical)", "bond_dissociation_enthalpy_kcal_per_mol": 82.5}
{"bond": "C-H", "radicals_formed": "[CH2]C(=O)NC1CCCCC1C(C)(C)C + [H] (hydrogen atom)", "bond_dissociation_enthalpy_kcal_per_mol": 98.4}
{"bond": "N-H", "radicals_formed": "CC(=O)[N]C1CCCCC1C(C)(C)C + [H] (hydrogen atom)", "bond_dissociation_enthalpy_kcal_per_mol": 106.0}
{"bond": "C-H", "radicals_formed": "CC(=O)N[C]1CCCCC1C(C)(C)C + [H] (hydrogen atom)", "bond_dissociation_enthalpy_kcal_per_mol": 96.5}
{"bond": "C-H", "radicals_formed": "CC(=O)NC1[CH]CCCC1C(C)(C)C + [H] (hydrogen atom)", "bond_dissociation_enthalpy_kcal_per_mol": 100.2}
{"bond": "C-H", "radicals_formed": "CC(=O)NC1C[CH]CCC1C(C)(C)C + [H] (hydrogen atom)", "bond_dissociation_enthalpy_kcal_per_mol": 98.2}
{"bond": "C-H", "radicals_formed": "CC(=O)NC1CC[CH]CC1C(C)(C)C + [H] (hydrogen atom)", "bond_dissociation_enthalpy_kcal_per_mol": 99.0}
{"bond": "C-H", "radicals_formed": "CC(=O)NC1CCC[CH]C1C(C)(C)C + [H] (hydrogen atom)", "bond_dissociation_enthalpy_kcal_per_mol": 97.6}
{"bond": "C-H", "radicals_formed": "CC(=O)NC1CCCC[C]1C(C)(C)C + [H] (hydrogen atom)", "bond_dissociation_enthalpy_kcal_per_mol": 96.2}
{"bond": "C-H", "radicals_formed": "[CH2]C(C)(C)C1CCCCC1NC(C)=O + [H] (hydrogen atom)", "bond_dissociation_enthalpy_kcal_per_mol": 101.6}

BrCCCCCBr

{"bond": "C-Br", "radicals_formed": "[Br] (bromine atom) + [CH2]CCCCBr", "bond_dissociation_enthalpy_kcal_per_mol": 71.4}
{"bond": "C-C", "radicals_formed": "[CH2]Br + [CH2]CCCBr", "bond_dissociation_enthalpy_kcal_per_mol": 89.7}
{"bond": "C-C", "radicals_formed": "[CH2]CBr + [CH2]CCBr", "bond_dissociation_enthalpy_kcal_per_mol": 87.5}
{"bond": "C-H", "radicals_formed": "Br[CH]CCCCBr + [H] (hydrogen atom)", "bond_dissociation_enthalpy_kcal_per_mol": 98.9}
{"bond": "C-H", "radicals_formed": "BrC[CH]CCCBr + [H] (hydrogen atom)", "bond_dissociation_enthalpy_kcal_per_mol": 96.4}
{"bond": "C-H", "radicals_formed": "BrCC[CH]CCBr + [H] (hydrogen atom)", "bond_dissociation_enthalpy_kcal_per_mol": 99.4}

COC1CCCC(F)C1

{"bond": "C-O", "radicals_formed": "[CH3] (methyl radical) + [O]C1CCCC(F)C1", "bond_dissociation_enthalpy_kcal_per_mol": 84.0}
{"bond": "C-O", "radicals_formed": "C[O] (methoxy radical) + FC1C[CH]CCC1", "bond_dissociation_enthalpy_kcal_per_mol": 86.2}
{"bond": "C-F", "radicals_formed": "COC1C[CH]CCC1 + [F] (fluorine atom)", "bond_dissociation_enthalpy_kcal_per_mol": 115.1}
{"bond": "C-H", "radicals_formed": "[CH2]OC1CCCC(F)C1 + [H] (hydrogen atom)", "bond_dissociation_enthalpy_kcal_per_mol": 95.4}
{"bond": "C-H", "radicals_formed": "CO[C]1CCCC(F)C1 + [H] (hydrogen atom)", "bond_dissociation_enthalpy_kcal_per_mol": 95.1}
{"bond": "C-H", "radicals_formed": "COC1[CH]CCC(F)C1 + [H] (hydrogen atom)", "bond_dissociation_enthalpy_kcal_per_mol": 99.7}
{"bond": "C-H", "radicals_formed": "COC1C[CH]CC(F)C1 + [H] (hydrogen atom)", "bond_dissociation_enthalpy_kcal_per_mol": 99.3}
{"bond": "C-H", "radicals_formed": "COC1CC[CH]C(F)C1 + [H] (hydrogen atom)", "bond_dissociation_enthalpy_kcal_per_mol": 100.3}
{"bond": "C-H", "radicals_formed": "COC1CCC[C](F)C1 + [H] (hydrogen atom)", "bond_dissociation_enthalpy_kcal_per_mol": 98.4}
{"bond": "C-H", "radicals_formed": "COC1[CH]C(F)CCC1 + [H] (hydrogen atom)", "bond_dissociation_enthalpy_kcal_per_mol": 100.8}

NC(=O)CNS(=O)(=O)C[N+](=O)[O-]

{"bond": "C-N", "radicals_formed": "[NH2] (amino radical) + O=[C]CNS(=O)(=O)C[N+](=O)[O-]", "bond_dissociation_enthalpy_kcal_per_mol": 101.7}
{"bond": "C-C", "radicals_formed": "N[C]=O + [CH2]NS(=O)(=O)C[N+](=O)[O-]", "bond_dissociation_enthalpy_kcal_per_mol": 84.1}
{"bond": "C-N", "radicals_formed": "[CH2]C(N)=O + [NH]S(=O)(=O)C[N+](=O)[O-]", "bond_dissociation_enthalpy_kcal_per_mol": 91.3}
{"bond": "N-S", "radicals_formed": "[NH]CC(N)=O + O=[N+]([O-])C[S](=O)=O", "bond_dissociation_enthalpy_kcal_per_mol": 77.5}
{"bond": "C-S", "radicals_formed": "NC(=O)CN[S](=O)=O + [CH2][N+](=O)[O-]", "bond_dissociation_enthalpy_kcal_per_mol": 68.2}
{"bond": "N-H", "radicals_formed": "[NH]C(=O)CNS(=O)(=O)C[N+](=O)[O-] + [H] (hydrogen atom)", "bond_dissociation_enthalpy_kcal_per_mol": 113.7}
{"bond": "C-H", "radicals_formed": "NC(=O)[CH]NS(=O)(=O)C[N+](=O)[O-] + [H] (hydrogen atom)", "bond_dissociation_enthalpy_kcal_per_mol": 89.3}
{"bond": "N-H", "radicals_formed": "NC(=O)C[N]S(=O)(=O)C[N+](=O)[O-] + [H] (hydrogen atom)", "bond_dissociation_enthalpy_kcal_per_mol": 106.0}
{"bond": "C-H", "radicals_formed": "NC(=O)CNS(=O)(=O)[CH][N+](=O)[O-] + [H] (hydrogen atom)", "bond_dissociation_enthalpy_kcal_per_mol": 100.4}
{"bond": "C-N", "radicals_formed": "[CH2]S(=O)(=O)NCC(N)=O + O=[N+][O-]", "bond_dissociation_enthalpy_kcal_per_mol": 56.7}